Enthalpies of isomers, calculated (gas phase, 298.15 K)

**C9H14O3 (±0.2 kcal/mol)**

isomer: ΔH relative to the lowest isomer listed (kcal/mol)
CC(C)(C)[C@@H]1C[C@H](C=O)C(=O)O1: 0.0
CC(C)(C)[C@@H]1C[C@@H](C=O)C(=O)O1: 0.0

**C12H16 (±0.2 kcal/mol)**

CCC/C=C\Cc1ccccc1: 1.3
CCC/C=C/Cc1ccccc1: 0.0

**C7H5ClO3 (±0.5 kcal/mol)**

O=C(CCl)C(=O)c1ccco1: 40.1
O=C(O)c1cccc(O)c1Cl: 0.0

**C7H11NO3 (±0.2 kcal/mol)**

CN(C)CC(=O)/C=C\C(=O)O: 2.5
CN(C)CC(=O)/C=C/C(=O)O: 0.0

**C7H9ClO (±0.19 kcal/mol)**

C=CO[C@@H](C=C)/C=C/Cl: 1.0
C=CO[C@@H](C=C)/C=C\Cl: 0.0

**C10H17N (±0.2 kcal/mol)**

C#C[C@@H]1CCCCC[C@H]1CN: 0.2
C#C[C@@H]1CCCCC[C@@H]1CN: 0.0